Conformers, computed (gas phase, atoms numbered as in the SMILES, hydrogens last, from a machine-learned potential, ±0.004 eV)

c1cc(CCC[C@H]2N[C@H]3NCC[C@]34CC[C@H]24)ccn1:

conformer	shape	relative energy (eV)
1	C2-C3-C4-C5 90°; C3-C4-C5-C6 179°; C4-C5-C6-C7 180°; C5-C6-C7-N8 58°	0.000
2	C2-C3-C4-C5 -74°; C3-C4-C5-C6 -62°; C4-C5-C6-C7 -178°; C5-C6-C7-N8 65°	0.007
3	C2-C3-C4-C5 -80°; C3-C4-C5-C6 -179°; C4-C5-C6-C7 179°; C5-C6-C7-N8 65°	0.008
4	C2-C3-C4-C5 -111°; C3-C4-C5-C6 59°; C4-C5-C6-C7 61°; C5-C6-C7-N8 62°	0.008
5	C2-C3-C4-C5 109°; C3-C4-C5-C6 -55°; C4-C5-C6-C7 -64°; C5-C6-C7-N8 -178°	0.017

c1cc(CCC[C@H]2N[C@H]3NCC[C@@]34CC[C@@H]24)ccn1:

conformer	shape	relative energy (eV)
1	C2-C3-C4-C5 -109°; C3-C4-C5-C6 62°; C4-C5-C6-C7 178°; C5-C6-C7-N8 64°	0.000
2	C2-C3-C4-C5 -78°; C3-C4-C5-C6 -64°; C4-C5-C6-C7 -177°; C5-C6-C7-N8 66°	0.015
3	C2-C3-C4-C5 -56°; C3-C4-C5-C6 -71°; C4-C5-C6-C7 71°; C5-C6-C7-N8 60°	0.020
4	C2-C3-C4-C5 -89°; C3-C4-C5-C6 176°; C4-C5-C6-C7 59°; C5-C6-C7-N8 56°	0.026
5	C2-C3-C4-C5 -106°; C3-C4-C5-C6 62°; C4-C5-C6-C7 179°; C5-C6-C7-N8 -179°	0.033

c1cc(CCC[C@H]2N[C@@H]3NCC[C@]34CC[C@H]24)ccn1:

conformer	shape	relative energy (eV)
1	C2-C3-C4-C5 -115°; C3-C4-C5-C6 56°; C4-C5-C6-C7 59°; C5-C6-C7-N8 54°	0.000
2	C2-C3-C4-C5 107°; C3-C4-C5-C6 -64°; C4-C5-C6-C7 179°; C5-C6-C7-N8 62°	0.001
3	C2-C3-C4-C5 -74°; C3-C4-C5-C6 -65°; C4-C5-C6-C7 176°; C5-C6-C7-N8 168°	0.016
4	C2-C3-C4-C5 -74°; C3-C4-C5-C6 -64°; C4-C5-C6-C7 179°; C5-C6-C7-N8 168°	0.019
5	C2-C3-C4-C5 -68°; C3-C4-C5-C6 -63°; C4-C5-C6-C7 175°; C5-C6-C7-N8 63°	0.027

c1cc(CCCN2CSC[C@H]3SCC[C@H]32)on1:

conformer	shape	relative energy (eV)
1	C2-C3-C4-C5 -116°; C3-C4-C5-C6 52°; C4-C5-C6-N7 51°; C5-C6-N7-C8 75°; C6 on N7 equatorial; S12 on C11 equatorial; C14 on C15 axial	0.000
2	C2-C3-C4-C5 -77°; C3-C4-C5-C6 -63°; C4-C5-C6-N7 70°; C5-C6-N7-C8 81°; C6 on N7 equatorial; S12 on C11 equatorial; C14 on C15 axial	0.052
3	C2-C3-C4-C5 -117°; C3-C4-C5-C6 179°; C4-C5-C6-N7 -55°; C5-C6-N7-C8 172°; C6 on N7 equatorial; S12 on C11 equatorial; C14 on C15 axial	0.074
4	C2-C3-C4-C5 129°; C3-C4-C5-C6 -61°; C4-C5-C6-N7 -176°; C5-C6-N7-C8 173°; C6 on N7 equatorial; S12 on C11 equatorial; C14 on C15 axial	0.079
5	C2-C3-C4-C5 -121°; C3-C4-C5-C6 56°; C4-C5-C6-N7 53°; C5-C6-N7-C8 -131°	0.104

c1cc(CCCOc2cn[nH]n2)ncn1:

conformer	shape	relative energy (eV)
1	C2-C3-C4-C5 -108°; C3-C4-C5-C6 60°; C4-C5-C6-O7 59°; C5-C6-O7-C8 -179°; C6-O7-C8-C9 -180°	0.000
2	C2-C3-C4-C5 -112°; C3-C4-C5-C6 59°; C4-C5-C6-O7 54°; C5-C6-O7-C8 79°; C6-O7-C8-C9 178°	0.026
3	C2-C3-C4-C5 102°; C3-C4-C5-C6 177°; C4-C5-C6-O7 57°; C5-C6-O7-C8 77°; C6-O7-C8-C9 -176°	0.047
4	C2-C3-C4-C5 109°; C3-C4-C5-C6 178°; C4-C5-C6-O7 -64°; C5-C6-O7-C8 178°; C6-O7-C8-C9 178°	0.050
5	C2-C3-C4-C5 -85°; C3-C4-C5-C6 -64°; C4-C5-C6-O7 -64°; C5-C6-O7-C8 176°; C6-O7-C8-C9 -177°	0.061

c1cc(CCO[C@H]2CCN[C@H]3CCS[C@H]32)cnn1:

conformer	shape	relative energy (eV)
1	C2-C3-C4-C5 78°; C3-C4-C5-O6 -63°; C4-C5-O6-C7 172°; C5-O6-C7-C8 75°; O6 on C7 equatorial; C12 on C11 equatorial; S14 on C15 axial	0.000
2	C2-C3-C4-C5 -69°; C3-C4-C5-O6 69°; C4-C5-O6-C7 -174°; C5-O6-C7-C8 73°; O6 on C7 equatorial; C12 on C11 equatorial; S14 on C15 axial	0.001
3	C2-C3-C4-C5 102°; C3-C4-C5-O6 68°; C4-C5-O6-C7 -171°; C5-O6-C7-C8 76°; O6 on C7 equatorial; C12 on C11 equatorial; S14 on C15 axial	0.050
4	C2-C3-C4-C5 -88°; C3-C4-C5-O6 180°; C4-C5-O6-C7 172°; C5-O6-C7-C8 68°; O6 on C7 equatorial; C12 on C11 equatorial; S14 on C15 axial	0.071
5	C2-C3-C4-C5 -90°; C3-C4-C5-O6 -57°; C4-C5-O6-C7 -72°; C5-O6-C7-C8 173°; O6 on C7 equatorial; C12 on C11 equatorial; S14 on C15 axial	0.093